## Conformers, calculated (isolated molecules, atoms numbered as in the SMILES, hydrogens last, machine-learned potential, ±0.4 kJ/mol)

### CCO[C@H]1OCC[C@@H]([Si](C)(C)CS(N)(=O)=O)S1

conformer: shape, ΔE (kJ/mol)
1: C1-C2-O3-C4 -173°; C2-O3-C4-O5 -53°; C7-C8-Si9-C10 -29°; C8-Si9-C12-S13 -33°; Si9-C12-S13-N14 -56°; O3 on C4 equatorial; Si9 on C8 equatorial, 0.0
2: C1-C2-O3-C4 173°; C2-O3-C4-O5 69°; C7-C8-Si9-C10 71°; C8-Si9-C12-S13 79°; Si9-C12-S13-N14 75°; O3 on C4 equatorial; Si9 on C8 equatorial, 1.7
3: C1-C2-O3-C4 -167°; C2-O3-C4-O5 -51°; C7-C8-Si9-C10 179°; C8-Si9-C12-S13 -101°; Si9-C12-S13-N14 -68°; O3 on C4 equatorial; Si9 on C8 equatorial, 2.9
4: C1-C2-O3-C4 77°; C2-O3-C4-O5 69°; C7-C8-Si9-C10 156°; C8-Si9-C12-S13 47°; Si9-C12-S13-N14 173°; O3 on C4 equatorial; Si9 on C8 equatorial, 3.9
5: C1-C2-O3-C4 -179°; C2-O3-C4-O5 68°; C7-C8-Si9-C10 173°; C8-Si9-C12-S13 -104°; Si9-C12-S13-N14 176°, 6.0

### CCO[C@H]1OCC[C@@H]1N(O)CO

1: C1-C2-O3-C4 174°; C2-O3-C4-O5 67°; C7-C8-N9-O10 70°; C8-N9-O10-H24 71°; C8-N9-C11-O12 -54°; hydrogen bond O12-H···O3 2.14 Å, 0.0
2: C1-C2-O3-C4 176°; C2-O3-C4-O5 67°; C7-C8-N9-O10 69°; C8-N9-O10-H24 -122°; C8-N9-C11-O12 -47°; hydrogen bond O12-H···O3 2.07 Å, 3.5
3: C1-C2-O3-C4 -99°; C2-O3-C4-O5 62°; C7-C8-N9-O10 -174°; C8-N9-O10-H24 122°; C8-N9-C11-O12 55°, 9.1
4: C1-C2-O3-C4 176°; C2-O3-C4-O5 66°; C7-C8-N9-O10 -68°; C8-N9-O10-H24 148°; C8-N9-C11-O12 -171°, 9.2
5: C1-C2-O3-C4 83°; C2-O3-C4-O5 67°; C7-C8-N9-O10 70°; C8-N9-O10-H24 -125°; C8-N9-C11-O12 -53°, 12.2

### CCO[C@H]1OCC[C@H]2SCC[C@H](Cl)[C@@H]12

1: C1-C2-O3-C4 177°; C2-O3-C4-O5 63°; O3 on C4 axial; S9 on C8 axial; C12 on C14 equatorial; C7 on C8 equatorial; Cl13 on C12 axial; C4 on C14 axial, 0.0
2: C1-C2-O3-C4 86°; C2-O3-C4-O5 67°; O3 on C4 axial; S9 on C8 axial; C12 on C14 equatorial; C7 on C8 equatorial; Cl13 on C12 axial; C4 on C14 axial, 4.9
3: C1-C2-O3-C4 -98°; C2-O3-C4-O5 66°; O3 on C4 axial; S9 on C8 axial; C12 on C14 equatorial; C7 on C8 equatorial; Cl13 on C12 axial; C4 on C14 axial, 5.2
4: C1-C2-O3-C4 176°; C2-O3-C4-O5 66°, 17.6
5: C1-C2-O3-C4 170°; C2-O3-C4-O5 65°, 20.7

### CCO[C@H]1OCC[C@@H]2SCC[C@H](Cl)[C@H]12

1: C1-C2-O3-C4 179°; C2-O3-C4-O5 62°; O3 on C4 axial; S9 on C8 equatorial; C12 on C14 axial; C7 on C8 axial; Cl13 on C12 axial; C4 on C14 equatorial, 0.0
2: C1-C2-O3-C4 -96°; C2-O3-C4-O5 66°; O3 on C4 axial; S9 on C8 equatorial; C12 on C14 axial; C7 on C8 axial; Cl13 on C12 axial; C4 on C14 equatorial, 5.7
3: C1-C2-O3-C4 178°; C2-O3-C4-O5 144°; O3 on C4 axial; S9 on C8 equatorial; C12 on C14 axial; C7 on C8 axial; Cl13 on C12 axial; C4 on C14 equatorial, 15.0

### CCO[C@H]1S[C@H](CN)CC[C@H]1CCc1ccccc1

1: C1-C2-O3-C4 178°; C2-O3-C4-S5 73°; S5-C6-C7-N8 63°; C6-C7-N8-H29 -60°; C10-C11-C12-C13 -173°; O3 on C4 axial; C7 on C6 equatorial; C12 on C11 equatorial, 0.0
2: C1-C2-O3-C4 179°; C2-O3-C4-S5 71°; S5-C6-C7-N8 -67°; C6-C7-N8-H29 63°; C10-C11-C12-C13 178°; O3 on C4 axial; C7 on C6 equatorial; C12 on C11 equatorial, 6.5
3: C1-C2-O3-C4 81°; C2-O3-C4-S5 72°; S5-C6-C7-N8 175°; C6-C7-N8-H29 77°; C10-C11-C12-C13 -67°; O3 on C4 axial; C7 on C6 equatorial; C12 on C11 equatorial, 11.6
4: C1-C2-O3-C4 179°; C2-O3-C4-S5 71°; S5-C6-C7-N8 170°; C6-C7-N8-H29 169°; C10-C11-C12-C13 65°; O3 on C4 axial; C7 on C6 equatorial; C12 on C11 equatorial, 17.0
5: C1-C2-O3-C4 -178°; C2-O3-C4-S5 73°; S5-C6-C7-N8 173°; C6-C7-N8-H29 -57°; C10-C11-C12-C13 59°; O3 on C4 axial; C7 on C6 equatorial; C12 on C11 equatorial, 19.9

### CCO[C@H]1S[C@H](NC)[C@H]1C

1: C1-C2-O3-C4 -179°; C2-O3-C4-S5 74°; S5-C6-N7-C8 69°, 0.0
2: C1-C2-O3-C4 72°; C2-O3-C4-S5 70°; S5-C6-N7-C8 69°, 5.7
3: C1-C2-O3-C4 180°; C2-O3-C4-S5 73°; S5-C6-N7-C8 -178°, 15.9
4: C1-C2-O3-C4 68°; C2-O3-C4-S5 63°; S5-C6-N7-C8 -48°, 17.3
5: C1-C2-O3-C4 180°; C2-O3-C4-S5 71°; S5-C6-N7-C8 75°, 19.9